Bond dissociation enthalpy by substituent, computed (isolated molecules, 298.15 K, ±0.03 eV):

| substituent | molecule | product | bond dissociation enthalpy (eV) |
| --- | --- | --- | --- |
| carbamoyl | CC(=O)OC(NC(=O)c1ccccc1)C(N)=O | CC(=O)OC(NC(=O)c1[c]cccc1)C(N)=O + [H] | 4.827 |
| methylthio | CSC(NC(=O)c1ccccc1)OC(C)=O | CSC(NC(=O)c1[c]cccc1)OC(C)=O + [H] | 4.828 |
| methylsulfonyl | CC(=O)OC(NC(=O)c1ccccc1)S(C)(=O)=O | CC(=O)OC(NC(=O)c1[c]cccc1)S(C)(=O)=O + [H] | 4.829 |
| acetamido | CC(=O)NC(NC(=O)c1ccccc1)OC(C)=O | CC(=O)NC(NC(=O)c1[c]cccc1)OC(C)=O + [H] | 4.818 |
| formyl | CC(=O)OC(C=O)NC(=O)c1ccccc1 | CC(=O)OC(C=O)NC(=O)c1[c]cccc1 + [H] | 4.826 |